## Reaction thermochemistry, calculated (gas phase, 298.15 K, ±2 to 5 kJ/mol)

reaction                                                                                                           type                                                heat of reaction (kJ/mol)  Gibbs energy of reaction (kJ/mol)
CS(=O)(=O)c1cccnc1CO + chlorine, ClCl → CS(=O)(=O)c1cccnc1C(O)Cl + hydrogen chloride, Cl                           chlorination of a saturated carbon                  -139.9                     -135.3
CS(=O)(=O)c1cccnc1CO + nitric acid, O[N+](=O)[O-] → CS(=O)(=O)c1c([N+](=O)[O-])ccnc1CO + water, O                  nitration of the aromatic ring with nitric acid     -80.6                      -73.1
CS(=O)(=O)c1cccnc1CO + methane, C → methanol, CO + Cc1ncccc1S(C)(=O)=O                                             exchange of groups with methane                     25.8                       15.2
CS(=O)(=O)c1cccnc1CO → CS(=O)(=O)c1cccnc1C=O + hydrogen, [H][H]                                                    loss of hydrogen from the alcohol                   88.3                       51.7
CS(=O)(=O)c1cccnc1CO + chlorine, ClCl → CS(=O)(=O)c1cc(Cl)cnc1CO + hydrogen chloride, Cl                           chlorination of the aromatic ring                   -114.4                     -110.3
CS(=O)(=O)c1cccnc1CO + chlorine, ClCl → O=S(=O)(CCl)c1cccnc1CO + hydrogen chloride, Cl                             chlorination of a saturated carbon                  -95.5                      -92.7
CS(=O)(=O)c1cccnc1CO + chlorine, ClCl → CS(=O)(=O)c1c(Cl)ccnc1CO + hydrogen chloride, Cl                           chlorination of the aromatic ring                   -94.3                      -90.5
CS(=O)(=O)c1cccnc1CO + nitric acid, O[N+](=O)[O-] → CS(=O)(=O)c1cc([N+](=O)[O-])cnc1CO + water, O                  nitration of the aromatic ring with nitric acid     -107.1                     -101.7
[SiH3]C1C=CC2=CC=CC21 + chlorine, ClCl → [SiH3]C1C=CC2=CC=CC21Cl + hydrogen chloride, Cl                           chlorination of a saturated carbon                  -118.1                     -115.3
[SiH3]C1C=CC2=CC=CC21 + hydrogen, [H][H] → [SiH3]C1C=CC2=CCCC21                                                    hydrogenation of the C=C bond                       -110.2                     -73.3
[SiH3]C1C=CC2=CC=CC21 + water, O → OC1CC2=CC=CC2C1[SiH3]                                                           addition of water to the C=C bond                   -27.1                      18.5
[SiH3]C1C=CC2=CC=CC21 + chlorine, ClCl → [SiH3]C1(Cl)C=CC2=CC=CC21 + hydrogen chloride, Cl                         chlorination of a saturated carbon                  -125.8                     -123.3
[SiH3]C1C=CC2=CC=CC21 + hydrogen bromide, Br → [SiH3]C1C=CC2C(Br)C=CC12                                            addition of hydrogen bromide to the C=C bond        -74.9                      -30.6
[SiH3]C1C=CC2=CC=CC21 + bromine, BrBr → [SiH3]C1C=CC2=CC(Br)C(Br)C21                                               addition of bromine to the C=C bond                 -117.3                     -70.7
CC1CCC(C=NO)C1 + chlorine, ClCl → CC1CC(Cl)C(C=NO)C1 + hydrogen chloride, Cl                                       chlorination of a saturated carbon                  -130.0                     -125.8
CC1CCC(C=NO)C1 + methane, C → C=NO + CC1CCC(C)C1                                                                   exchange of groups with methane                     30.6                       23.7
CC1CCC(C=NO)C1 + chlorine, ClCl → CC1(Cl)CCC(C=NO)C1 + hydrogen chloride, Cl                                       chlorination of a saturated carbon                  -141.3                     -135.4
CC1CCC(C=NO)C1 + hydrogen, [H][H] → CC1CCC(CNO)C1                                                                  hydrogenation of the C=N bond                       -55.4                      -17.4
C=CCCC(N)c1ccc(F)cc1 + hydrogen, [H][H] → CCCCC(N)c1ccc(F)cc1                                                      hydrogenation of the C=C bond                       -127.4                     -92.4
C=CCCC(N)c1ccc(F)cc1 + chlorine, ClCl → C=CCCC(N)c1ccc(F)c(Cl)c1 + hydrogen chloride, Cl                           chlorination of the aromatic ring                   -114.3                     -111.4
C=CCCC(N)c1ccc(F)cc1 + methane, C → 1-butene, C=CCC + CC(N)c1ccc(F)cc1                                             exchange of groups with methane                     11.8                       1.0
C=CCCC(N)c1ccc(F)cc1 + chlorine, ClCl → C=CC(Cl)CC(N)c1ccc(F)cc1 + hydrogen chloride, Cl                           chlorination of a saturated carbon                  -130.5                     -127.5
C=CCCC(N)c1ccc(F)cc1 + hydrogen bromide, Br → CC(Br)CCC(N)c1ccc(F)cc1                                              addition of hydrogen bromide to the C=C bond        -85.8                      -37.6
C=CCCC(N)c1ccc(F)cc1 + 1,3-butadiene, C=CC=C → NC(CCC1CC=CCC1)c1ccc(F)cc1                                          Diels-Alder reaction with 1,3-butadiene             -166.0                     -102.3
C=CCCC(N)c1ccc(F)cc1 + methane, C → C=CCCCN + Cc1ccc(F)cc1                                                         exchange of groups with methane                     24.1                       10.0
C=CCCC(N)c1ccc(F)cc1 + bromine, BrBr → NC(CCC(Br)CBr)c1ccc(F)cc1                                                   addition of bromine to the C=C bond                 -125.2                     -74.4
CCC(O)C(=O)COC(C)=O → CCC(=O)C(=O)COC(C)=O + hydrogen, [H][H]                                                      loss of hydrogen from the alcohol                   79.1                       38.9
CCC(O)C(=O)COC(C)=O + methanol, CO → CCC(O)C(O)(COC(C)=O)OC                                                        addition of methanol to the carbonyl group          -35.4                      17.1
CCC(O)C(=O)COC(C)=O + hydrogen, [H][H] → CCC(O)C(O)COC(C)=O                                                        hydrogenation of the C=O bond                       -67.9                      -33.4
CCC(O)C(=O)COC(C)=O + methylamine, CN → CCC(O)C(COC(C)=O)=NC + water, O                                            imine formation with methylamine                    -2.1                       0.4
CCC(O)C(=O)COC(C)=O + water, O → CCC(O)C(O)(O)COC(C)=O                                                             hydration of the carbonyl group                     -34.0                      15.7
CCC(O)C(=O)COC(C)=O + methane, C → ethane, CC + CC(=O)OCC(=O)C(C)O                                                 exchange of groups with methane                     13.6                       8.4
CCC(O)C(=O)COC(C)=O + chlorine, ClCl → CC(=O)OCC(=O)C(O)C(C)Cl + hydrogen chloride, Cl                             chlorination of a saturated carbon                  -122.2                     -117.3
CCC(O)C(=O)COC(C)=O + hydrogen cyanide, C#N → CCC(O)C(O)(C#N)COC(C)=O                                              addition of hydrogen cyanide to the carbonyl group  -41.9                      3.3
C=C=CC(F)(F)F + 1,3-butadiene, C=CC=C → FC(F)(F)C=C1CC=CCC1                                                        Diels-Alder reaction with 1,3-butadiene             -223.0                     -160.3
C=C=CC(F)(F)F + hydrogen, [H][H] → CC=CC(F)(F)F                                                                    hydrogenation of the C=C bond                       -185.9                     -149.3
C=C=CC(F)(F)F + methane, C → C=C=CC + fluoroform, FC(F)F                                                           exchange of groups with methane                     16.6                       10.4
C=C=CC(F)(F)F + bromine, BrBr → FC(F)(F)C=C(Br)CBr                                                                 addition of bromine to the C=C bond                 -147.6                     -98.5
C=C=CC(F)(F)F + hydrogen chloride, Cl → C=CC(Cl)C(F)(F)F                                                           addition of hydrogen chloride to the C=C bond       -101.9                     -55.5
C=C=CC(F)(F)F + water, O → OCC=CC(F)(F)F                                                                           addition of water to the C=C bond                   -88.9                      -42.3
C=C=CC(F)(F)F + bromine, BrBr → C=C(Br)C(Br)C(F)(F)F                                                               addition of bromine to the C=C bond                 -142.5                     -92.1
C=C=CC(F)(F)F + 1,3-butadiene, C=CC=C → C=C1CC=CCC1C(F)(F)F                                                        Diels-Alder reaction with 1,3-butadiene             -227.7                     -163.3
O=C(NCCc1ccccc1)c1cccc(Br)c1 + chlorine, ClCl → O=C(NC(Cl)Cc1ccccc1)c1cccc(Br)c1 + hydrogen chloride, Cl           chlorination of a saturated carbon                  -125.9                     -123.6
O=C(NCCc1ccccc1)c1cccc(Br)c1 + methane, C → CCNC(=O)c1cccc(Br)c1 + toluene, Cc1ccccc1                              exchange of groups with methane                     19.8                       2.1
O=C(NCCc1ccccc1)c1cccc(Br)c1 + nitric acid, O[N+](=O)[O-] → O=C(NCCc1ccccc1)c1cc(Br)ccc1[N+](=O)[O-] + water, O    nitration of the aromatic ring with nitric acid     -101.9                     -94.7
O=C(NCCc1ccccc1)c1cccc(Br)c1 + chlorine, ClCl → O=C(NCCc1ccccc1)c1cc(Cl)cc(Br)c1 + hydrogen chloride, Cl           chlorination of the aromatic ring                   -118.7                     -115.8
O=C(NCCc1ccccc1)c1cccc(Br)c1 + chlorine, ClCl → O=C(NCC(Cl)c1ccccc1)c1cccc(Br)c1 + hydrogen chloride, Cl           chlorination of a saturated carbon                  -123.2                     -120.2
O=C(NCCc1ccccc1)c1cccc(Br)c1 + hydrogen chloride, Cl → O=C(NCCc1ccccc1)c1cccc(Cl)c1 + hydrogen bromide, Br         exchange of bromine for chlorine                    4.8                        4.3
O=C(NCCc1ccccc1)c1cccc(Br)c1 + nitric acid, O[N+](=O)[O-] → O=C(NCCc1cccc([N+](=O)[O-])c1)c1cccc(Br)c1 + water, O  nitration of the aromatic ring with nitric acid     -128.2                     -118.9
O=C(NCCc1ccccc1)c1cccc(Br)c1 + water, O → NCCc1ccccc1 + O=C(O)c1cccc(Br)c1                                         hydrolysis of the C(=O)-N bond                      30.3                       19.0
C#Cc1cnc(F)nc1 + methane, C → acetylene, C#C + Cc1cnc(F)nc1                                                        exchange of groups with methane                     27.5                       22.9
C#Cc1cnc(F)nc1 + hydrogen, [H][H] → C=Cc1cnc(F)nc1                                                                 hydrogenation of the C#C bond to C=C                -173.6                     -139.0
C#Cc1cnc(F)nc1 + nitric acid, O[N+](=O)[O-] → C#Cc1cnc(F)nc1[N+](=O)[O-] + water, O                                nitration of the aromatic ring with nitric acid     -89.0                      -86.6
C#Cc1cnc(F)nc1 + chlorine, ClCl → C#Cc1cnc(F)nc1Cl + hydrogen chloride, Cl                                         chlorination of the aromatic ring                   -121.4                     -120.8